Calculated geometry and vibrations (gas phase, Å, at the energy minimum):

COC/C=N\C(=O)Cc1ccc(OC)cc1, C12H15NO3:

Harmonic vibrations (cm^-1): 26, 38, 53, 63, 70, 99, 124, 134, 178, 189, 214, 257, 283, 323, 345, 367, 400, 424, 442, 455, 507, 531, 548, 645, 674, 690, 732, 782, 816, 832, 844, 856, 888, 952, 963, 968, 982, 1032, 1038, 1081, 1095, 1119, 1142, 1163, 1182, 1185, 1197, 1213, 1224, 1229, 1256, 1288, 1312, 1314, 1337, 1354, 1362, 1411, 1454, 1468, 1476, 1480, 1487, 1501, 1506, 1509, 1517, 1554, 1628, 1663, 1718, 1756, 3000, 3020, 3021, 3063, 3071, 3090, 3096, 3108, 3134, 3145, 3160, 3176, 3180, 3205, 3219
Zero-point energy: 667.7 kJ/mol
Entropy at 298.15 K (vibrations below 60 cm^-1 counted as 60): 537.1 J/(mol K)
Rotational constants (GHz): 0.805, 0.371, 0.299

31
COC/C=N\C(=O)Cc1ccc(OC)cc1
C 1.2115 2.8272 -0.3962
H 2.8929 1.8344 0.4503
C -1.4386 -0.4737 -1.8820
H -1.4408 -4.6003 1.6473
H -1.1390 1.8081 -0.7780
H -0.3789 -0.7038 -2.0296
H -1.6436 -0.4808 -0.8080
C -0.7747 -0.3312 2.0492
H 1.8744 2.7174 1.6060
O 0.6414 3.8839 -0.2517
H 1.1847 -2.5407 0.3680
H 0.2813 -4.1647 1.6882
H -2.0413 -1.2299 -2.3757
N 1.3880 2.2274 -1.6565
C -1.0624 1.8276 -1.8702
O -1.1102 -2.6313 1.8379
H 0.5564 1.3834 -3.2946
C 0.8227 -1.6076 0.7708
C -0.3371 -1.5552 1.5370
H -1.5121 2.7553 -2.2244
C 1.1132 0.7904 1.0251
H -0.6819 -3.8598 0.2213
H -0.4032 1.7667 2.1939
C 0.3818 1.8021 -2.3044
C -0.0566 0.8228 1.7926
C 1.8672 2.0645 0.7361
H -1.6758 -0.3111 2.6453
H 2.4347 -0.4808 -0.0765
O -1.7852 0.7723 -2.4549
C -0.7026 -3.8798 1.3124
C 1.5336 -0.4328 0.5212

COCCC(=O)/N=C/B(O)O, C5H10BNO4:

Harmonic vibrations (cm^-1): 28, 33, 72, 91, 107, 125, 152, 216, 241, 256, 319, 347, 413, 497, 536, 551, 598, 640, 667, 696, 817, 832, 886, 977, 995, 1025, 1041, 1061, 1082, 1169, 1183, 1204, 1229, 1271, 1282, 1322, 1363, 1405, 1424, 1458, 1482, 1482, 1501, 1512, 1530, 1668, 1780, 2993, 2999, 3032, 3055, 3063, 3072, 3136, 3146, 3791, 3856
Zero-point energy: 434.9 kJ/mol
Entropy at 298.15 K (vibrations below 60 cm^-1 counted as 60): 465.3 J/(mol K)
Rotational constants (GHz): 1.351, 0.679, 0.537

21
COCCC(=O)/N=C/B(O)O
O 1.5205 2.0428 -1.5321
B -0.3609 1.4441 2.3756
N 1.0558 0.9707 0.4422
C 1.3646 1.0047 -0.9405
H 1.6015 -0.2250 -2.6363
H 1.3486 0.6722 2.7230
H -1.7715 -2.5718 -1.5340
O 0.5749 0.9544 3.2232
H -1.6249 1.8687 3.7784
C -1.8204 -1.5790 -1.0774
C 1.5761 -0.3568 -1.5574
O -1.5482 1.9166 2.8229
H -1.8200 -1.6932 0.0110
O -0.7443 -0.7725 -1.5008
C -0.0672 1.4550 0.8231
H -2.7372 -1.0869 -1.3870
H -0.7723 1.8469 0.0874
H 0.5363 -1.5276 -0.0732
H 2.5482 -0.7289 -1.2282
H 0.6412 -2.2952 -1.6674
C 0.4993 -1.3392 -1.1523

COCCC(=O)/N=C\B(O)O, C5H10BNO4:

Harmonic vibrations (cm^-1): 43, 54, 85, 113, 136, 154, 172, 233, 258, 285, 323, 391, 403, 484, 532, 566, 609, 678, 702, 767, 820, 837, 876, 942, 988, 1028, 1039, 1086, 1147, 1166, 1185, 1207, 1226, 1271, 1286, 1339, 1367, 1400, 1428, 1457, 1473, 1484, 1501, 1512, 1529, 1676, 1759, 3012, 3016, 3056, 3065, 3080, 3084, 3133, 3151, 3604, 3853
Zero-point energy: 437.1 kJ/mol
Entropy at 298.15 K (vibrations below 60 cm^-1 counted as 60): 452.0 J/(mol K)
Rotational constants (GHz): 1.418, 0.895, 0.665

21
COCCC(=O)/N=C\B(O)O
H -0.7285 1.8307 -2.2958
O 0.1979 3.6820 -0.3904
H 2.0187 -1.7101 0.3612
O 0.1238 1.8140 1.0412
N 0.5524 0.3724 -1.8058
C 1.3242 -1.5276 -0.4555
H -1.9379 -0.3113 2.2347
C -0.1008 -1.7909 -0.0288
C -1.7580 -1.0569 1.4664
H -1.9056 -2.0547 1.8841
H 0.3005 4.1534 0.4394
C 1.5501 -0.1125 -0.9402
O 2.5554 0.5126 -0.6966
H -2.4583 -0.9068 0.6412
C -0.0447 1.4702 -1.5270
H 0.0319 0.8475 1.0641
O -0.4219 -0.8953 1.0257
H -0.7902 -1.6352 -0.8638
B 0.1264 2.3399 -0.2011
H 1.5740 -2.2013 -1.2774
H -0.2097 -2.8202 0.3244